**Bond strengths (computed, isolated molecules, 298.15 K, ±0.5 kcal/mol)**

COP(C)(=O)OCc1ccco1

bond	radicals formed	bond dissociation enthalpy (kcal/mol)
C-H	COP(C)(=O)OCc1[c]cco1 + [H]	121.0
C-H	COP(C)(=O)OCc1c[c]co1 + [H]	119.9
C-H	COP(C)(=O)OCc1cc[c]o1 + [H]	119.7
O-P	CO[P](C)=O + [O]Cc1ccco1	112.4
C-C	[CH2]OP(C)(=O)OC + [c]1ccco1	111.6
O-P	C[O] + C[P](=O)OCc1ccco1	111.1
C-H	[CH2]P(=O)(OC)OCc1ccco1 + [H]	104.3
C-H	[CH2]OP(C)(=O)OCc1ccco1 + [H]	100.2
C-P	CO[P](=O)OCc1ccco1 + [CH3]	95.4
C-O	[CH3] + CP([O])(=O)OCc1ccco1	91.5
C-H	COP(C)(=O)O[CH]c1ccco1 + [H]	86.7
C-O	COP(C)([O])=O + [CH2]c1ccco1	76.6

N#CC(N)CC1CO1

bond	radicals formed	bond dissociation enthalpy (kcal/mol)
C-C	[C]#N + N[CH]CC1CO1	111.0
C-H	N#CC(N)CC1[CH]O1 + [H]	104.1
C-H	N#CC(N)C[C]1CO1 + [H]	103.4
N-H	N#CC([NH])CC1CO1 + [H]	102.9
C-H	N#CC(N)[CH]C1CO1 + [H]	100.0
C-C	[CH2]C(N)C#N + [CH]1CO1	98.0
C-H	N#C[C](N)CC1CO1 + [H]	81.3
C-N	N#C[CH]CC1CO1 + [NH2]	78.7
C-C	N#C[CH]N + [CH2]C1CO1	72.4

C#CCC(CN)OC(C)=O

bond	radicals formed	bond dissociation enthalpy (kcal/mol)
C-H	[C]#CCC(CN)OC(C)=O + [H]	133.4
C-C	[C]#C + [CH2]C(CN)OC(C)=O	126.3
C-H	C#CC[C](CN)OC(C)=O + [H]	100.4
N-H	C#CCC(C[NH])OC(C)=O + [H]	100.4
C-O	C#CCC([O])CN + C[C]=O	99.0
C-H	C#CCC(CN)OC([CH2])=O + [H]	98.5
C-C	C#CCC(CN)O[C]=O + [CH3]	94.0
C-O	C#CC[CH]CN + CC([O])=O	91.2
C-H	C#CCC([CH]N)OC(C)=O + [H]	90.4
C-H	C#C[CH]C(CN)OC(C)=O + [H]	90.0
C-N	C#CCC([CH2])OC(C)=O + [NH2]	87.4
C-C	C#CC[CH]OC(C)=O + [CH2]N	83.8
C-C	C#C[CH2] + CC(=O)O[CH]CN	79.7